A distorted molecule: calculated positions (Å), relaxed positions (Å), forces (kJ/mol/Å, ±0.9) and work on the way back, half of force times distance (kJ/mol); atoms in the order of the SMILES, hydrogens last

C=C(C)[C@](N)(C#N)CCc1ccccc1

{"atoms": ["C", "C", "C", "C", "N", "C", "N", "C", "C", "C", "C", "C", "C", "C", "C", "H", "H", "H", "H", "H", "H", "H", "H", "H", "H", "H", "H", "H", "H", "H", "H"],
 "positions": [[2.565, 2.85, 0.432], [2.216, 1.684, -0.108], [3.122, 0.972, -1.059], [0.861, 1.038, 0.151], [0.119, 0.934, -1.06], [0.118, 1.752, 1.209], [-0.502, 2.349, 1.96], [1.161, -0.415, 0.705], [-0.022, -1.099, 1.482], [-1.217, -1.322, 0.617], [-2.413, -0.561, 0.753], [-3.51, -0.809, -0.114], [-3.456, -1.764, -1.039], [-2.335, -2.486, -1.221], [-1.243, -2.312, -0.424], [1.916, 3.376, 1.11], [3.526, 3.308, 0.193], [3.512, 0.02, -0.608], [2.631, 0.684, -1.997], [3.986, 1.58, -1.3], [-0.051, 1.846, -1.421], [-0.735, 0.435, -0.967], [1.993, -0.36, 1.433], [1.446, -1.031, -0.109], [-0.248, -0.48, 2.303], [0.341, -2.045, 1.831], [-2.435, 0.202, 1.512], [-4.369, -0.162, 0.035], [-4.269, -1.947, -1.734], [-2.275, -3.262, -2.033], [-0.294, -2.938, -0.548]],
 "relaxed_positions": [[2.546, 2.859, 0.429], [2.217, 1.686, -0.113], [3.125, 0.961, -1.063], [0.888, 0.998, 0.178], [0.149, 0.915, -1.082], [0.131, 1.768, 1.196], [-0.508, 2.339, 1.973], [1.144, -0.421, 0.734], [-0.031, -1.096, 1.452], [-1.239, -1.34, 0.588], [-2.398, -0.579, 0.744], [-3.497, -0.78, -0.087], [-3.451, -1.748, -1.083], [-2.303, -2.519, -1.241], [-1.208, -2.316, -0.411], [1.895, 3.381, 1.115], [3.494, 3.321, 0.19], [3.5, 0.037, -0.622], [2.594, 0.697, -1.975], [3.98, 1.585, -1.314], [-0.057, 1.849, -1.417], [-0.732, 0.433, -0.952], [1.978, -0.354, 1.436], [1.465, -1.03, -0.11], [-0.318, -0.499, 2.318], [0.334, -2.05, 1.834], [-2.433, 0.183, 1.512], [-4.387, -0.18, 0.045], [-4.303, -1.905, -1.729], [-2.262, -3.279, -2.009], [-0.317, -2.917, -0.54]],
 "forces": [[25.8, 19.6, -3.2], [-22.4, 33.8, -38.0], [38.2, -120.9, 4.1], [89.9, -150.6, 122.4], [65.6, 5.4, -74.9], [95.4, -43.8, -121.5], [-97.0, 81.3, 124.4], [-69.9, 51.7, 151.2], [79.5, 28.0, -186.3], [-197.7, -27.7, -97.3], [92.7, -111.2, -69.1], [35.9, 249.8, 282.2], [-186.9, -51.8, -209.0], [166.4, -252.5, -157.0], [271.1, 10.8, 154.9], [-6.8, 11.0, 10.7], [-27.4, -17.9, 11.2], [-33.9, 76.0, -33.6], [-5.1, 14.1, 29.6], [5.9, 14.0, 2.2], [-28.6, 56.3, -37.5], [-65.8, -33.2, 18.2], [-24.1, 12.2, -45.8], [32.0, -43.2, -82.1], [-45.6, 56.5, 107.1], [24.1, -50.5, 30.9], [-23.8, 22.1, 8.7], [-9.6, -25.5, -19.8], [-14.0, 16.3, 25.3], [-17.2, 87.0, 91.8], [-146.8, 82.8, 0.1]],
 "work": [[-0.2], [0.1], [0.7], [5.9], [1.8], [1.1], [0.7], [2.6], [2.5], [3.8], [2.0], [7.7], [3.7], [8.4], [5.7], [0.1], [0.3], [1.1], [0.5], [0.0], [0.1], [0.1], [0.1], [0.3], [1.9], [0.1], [-0.2], [0.2], [0.6], [0.3], [2.6]]}

Sum of the work: 54.6 kJ/mol. Energy above the relaxed shape: 54.8 kJ/mol